**Bond dissociation enthalpy by substituent, computed (gas phase, 298.15 K, from a machine-learned potential, ±0.5 kcal/mol)**

| substituent | molecule | product | bond dissociation enthalpy (kcal/mol) |
| --- | --- | --- | --- |
| amino | CC(C)(C)c1cnccc1N | CC(C)(C)c1cnc[c]c1N + [H] | 113.0 |
| methoxycarbonyl | COC(=O)c1ccncc1C(C)(C)C | COC(=O)c1[c]cncc1C(C)(C)C + [H] | 113.2 |
| benzyl | CC(C)(C)c1cnccc1Cc1ccccc1 | CC(C)(C)c1cnc[c]c1Cc1ccccc1 + [H] | 112.5 |
| methoxy | COc1ccncc1C(C)(C)C | COc1[c]cncc1C(C)(C)C + [H] | 112.2 |
| cyclopropyl | CC(C)(C)c1cnccc1C1CC1 | CC(C)(C)c1cnc[c]c1C1CC1 + [H] | 111.3 |
| carboxy | CC(C)(C)c1cnccc1C(=O)O | CC(C)(C)c1cnc[c]c1C(=O)O + [H] | 113.3 |
| phenyl | CC(C)(C)c1cnccc1-c1ccccc1 | CC(C)(C)c1cnc[c]c1-c1ccccc1 + [H] | 112.9 |
| trifluoromethyl | CC(C)(C)c1cnccc1C(F)(F)F | CC(C)(C)c1cnc[c]c1C(F)(F)F + [H] | 113.1 |
| H | CC(C)(C)c1cccnc1 (3-tert-butylpyridine) | CC(C)(C)c1c[c]cnc1 + [H] | 112.7 |
| isopropyl | CC(C)c1ccncc1C(C)(C)C | CC(C)c1[c]cncc1C(C)(C)C + [H] | 111.3 |
| cyano | CC(C)(C)c1cnccc1C#N | CC(C)(C)c1cnc[c]c1C#N + [H] | 114.4 |
| mercapto | CC(C)(C)c1cnccc1S | CC(C)(C)c1cnc[c]c1S + [H] | 112.1 |
| methylsulfonyl | CC(C)(C)c1cnccc1S(C)(=O)=O | CC(C)(C)c1cnc[c]c1S(C)(=O)=O + [H] | 111.9 |
| aminomethyl | CC(C)(C)c1cnccc1CN | CC(C)(C)c1cnc[c]c1CN + [H] | 112.1 |
| acetamido | CC(=O)Nc1ccncc1C(C)(C)C | CC(=O)Nc1[c]cncc1C(C)(C)C + [H] | 112.6 |
| hydroxymethyl | CC(C)(C)c1cnccc1CO | CC(C)(C)c1cnc[c]c1CO + [H] | 112.2 |
| tert-butyl | CC(C)(C)c1ccncc1C(C)(C)C | CC(C)(C)c1[c]cncc1C(C)(C)C + [H] | 107.5 |
| formyl | CC(C)(C)c1cnccc1C=O | CC(C)(C)c1cnc[c]c1C=O + [H] | 113.2 |
| dimethylamino | CN(C)c1ccncc1C(C)(C)C | CN(C)c1[c]cncc1C(C)(C)C + [H] | 112.2 |
| methylthio | CSc1ccncc1C(C)(C)C | CSc1[c]cncc1C(C)(C)C + [H] | 109.3 |